# Isomers, computed (gas phase, 298.15 K, from a machine-learned potential, ±1.1 kJ/mol)

## C6H10N2O3

isomer: enthalpy above the lowest of these (kJ/mol)
- CC(=O)N/C=C/C(=O)OCN: 21
- CC(=O)N/C=C\C(=O)OCN: 0

## C16H19NO4

- C#C[C@@H](NC(C)=O)OC(=O)c1ccc([C@@H](O)C(C)C)cc1: 2
- C#C[C@@H](NC(C)=O)OC(=O)c1ccc([C@H](O)C(C)C)cc1: 0